**Bond strengths (calculated, isolated molecules, 298.15 K, ±0.5 kcal/mol)**

c1ccc2c(c1)CCCC1CCCCC1C2

bond	radicals formed	bond dissociation enthalpy (kcal/mol)
C-H	[CH]1c2ccccc2CCCC2CCCCC12 + hydrogen atom ([H])	89.6
C-H	[CH]1CCC2CCCCC2Cc2ccccc21 + hydrogen atom ([H])	92.5
C-H	[CH]1CCc2ccccc2CC2CCCCC12 + hydrogen atom ([H])	96.0
C-H	c1ccc2c(c1)CCC[C]1CCCCC1C2 + hydrogen atom ([H])	96.6
C-H	c1ccc2c(c1)CCCC1CCCC[C]1C2 + hydrogen atom ([H])	97.0
C-H	[CH]1Cc2ccccc2CC2CCCCC2C1 + hydrogen atom ([H])	97.9
C-H	[CH]1CCC2Cc3ccccc3CCCC2C1 + hydrogen atom ([H])	98.9
C-H	[CH]1CCCC2CCCc3ccccc3CC12 + hydrogen atom ([H])	99.0
C-H	[CH]1CCC2CCCc3ccccc3CC2C1 + hydrogen atom ([H])	99.0
C-H	[CH]1CCCC2Cc3ccccc3CCCC12 + hydrogen atom ([H])	99.1
C-H	[c]1cccc2c1CC1CCCCC1CCC2 + hydrogen atom ([H])	111.9
C-H	[c]1cccc2c1CCCC1CCCCC1C2 + hydrogen atom ([H])	112.0
C-H	[c]1ccc2c(c1)CCCC1CCCCC1C2 + hydrogen atom ([H])	112.6
C-H	[c]1ccc2c(c1)CC1CCCCC1CCC2 + hydrogen atom ([H])	112.6

c1ccc2c(c1)CCCC1CCOCC21

bond	radicals formed	bond dissociation enthalpy (kcal/mol)
C-H	[CH]1CCC2CCOCC2c2ccccc21 + hydrogen atom ([H])	87.5
C-H	c1ccc2c(c1)CCCC1CCOC[C]21 + hydrogen atom ([H])	89.0
C-H	[CH]1OCCC2CCCc3ccccc3C12 + hydrogen atom ([H])	95.5
C-H	[CH]1Cc2ccccc2C2COCCC2C1 + hydrogen atom ([H])	95.9
C-H	[CH]1CC2CCCc3ccccc3C2CO1 + hydrogen atom ([H])	96.1
C-H	c1ccc2c(c1)CCC[C]1CCOCC12 + hydrogen atom ([H])	97.6
C-H	[CH]1CCc2ccccc2C2COCCC12 + hydrogen atom ([H])	98.1
C-H	[CH]1COCC2c3ccccc3CCCC12 + hydrogen atom ([H])	99.2
C-H	[c]1cccc2c1C1COCCC1CCC2 + hydrogen atom ([H])	109.9
C-H	[c]1cccc2c1CCCC1CCOCC21 + hydrogen atom ([H])	112.2
C-H	[c]1ccc2c(c1)C1COCCC1CCC2 + hydrogen atom ([H])	112.6
C-H	[c]1ccc2c(c1)CCCC1CCOCC21 + hydrogen atom ([H])	112.6

c1ccc2c(c1)CCN2

bond	radicals formed	bond dissociation enthalpy (kcal/mol)
N-H	c1ccc2c(c1)CC[N]2 + hydrogen atom ([H])	83.9
C-H	[CH]1CNc2ccccc21 + hydrogen atom ([H])	84.9
C-H	[CH]1Cc2ccccc2N1 + hydrogen atom ([H])	90.5
C-H	[c]1cccc2c1CCN2 + hydrogen atom ([H])	112.5
C-H	[c]1ccc2c(c1)NCC2 + hydrogen atom ([H])	112.5
C-H	[c]1ccc2c(c1)CCN2 + hydrogen atom ([H])	113.3
C-H	[c]1cccc2c1NCC2 + hydrogen atom ([H])	113.4

c1ccc2c(c1)CCO2

bond	radicals formed	bond dissociation enthalpy (kcal/mol)
C-H	[CH]1COc2ccccc21 + hydrogen atom ([H])	85.3
C-H	[CH]1Cc2ccccc2O1 + hydrogen atom ([H])	94.3
C-H	[c]1ccc2c(c1)OCC2 + hydrogen atom ([H])	112.7
C-H	[c]1cccc2c1CCO2 + hydrogen atom ([H])	112.7
C-H	[c]1ccc2c(c1)CCO2 + hydrogen atom ([H])	113.4
C-H	[c]1cccc2c1OCC2 + hydrogen atom ([H])	114.8

c1ccc2c(c1)CN2

bond	radicals formed	bond dissociation enthalpy (kcal/mol)
N-H	c1ccc2c(c1)C[N]2 + hydrogen atom ([H])	87.8
C-H	[CH]1Nc2ccccc21 + hydrogen atom ([H])	92.5
C-H	[c]1ccc2c(c1)NC2 + hydrogen atom ([H])	112.2
C-H	[c]1cccc2c1CN2 + hydrogen atom ([H])	112.7
C-H	[c]1ccc2c(c1)CN2 + hydrogen atom ([H])	112.9
C-H	[c]1cccc2c1NC2 + hydrogen atom ([H])	113.6

c1ccc2c(c1)CNCC2CSc1cc2cnccc2[nH]1

bond	radicals formed	bond dissociation enthalpy (kcal/mol)
C-S	[CH2]C1CNCc2ccccc21 + [S]c1cc2cnccc2[nH]1	63.7
C-C	[CH]1CNCc2ccccc21 + [CH2]Sc1cc2cnccc2[nH]1	73.2
C-H	[CH]1NCC(CSc2cc3cnccc3[nH]2)c2ccccc21 + hydrogen atom ([H])	76.5
C-H	c1ccc2c(c1)CNC[C]2CSc1cc2cnccc2[nH]1 + hydrogen atom ([H])	81.5
N-H	C1=C(SCC2CNCc3ccccc32)[N]c2ccncc21 + hydrogen atom ([H])	91.0
C-H	[CH]1NCc2ccccc2C1CSc1cc2cnccc2[nH]1 + hydrogen atom ([H])	92.2
C-H	[CH](Sc1cc2cnccc2[nH]1)C1CNCc2ccccc21 + hydrogen atom ([H])	93.7
N-H	c1ccc2c(c1)C[N]CC2CSc1cc2cnccc2[nH]1 + hydrogen atom ([H])	94.7
C-S	[S]CC1CNCc2ccccc21 + [c]1cc2cnccc2[nH]1	95.9
C-H	[c]1nccc2[nH]c(SCC3CNCc4ccccc43)cc12 + hydrogen atom ([H])	106.2
C-H	[c]1cc2[nH]c(SCC3CNCc4ccccc43)cc2cn1 + hydrogen atom ([H])	107.7
C-H	[c]1cccc2c1C(CSc1cc3cnccc3[nH]1)CNC2 + hydrogen atom ([H])	111.4
C-H	[c]1ccc2c(c1)CNCC2CSc1cc2cnccc2[nH]1 + hydrogen atom ([H])	112.2
C-H	[c]1cccc2c1CNCC2CSc1cc2cnccc2[nH]1 + hydrogen atom ([H])	112.5
C-H	[c]1ccc2c(c1)C(CSc1cc3cnccc3[nH]1)CNC2 + hydrogen atom ([H])	113.0
C-H	[c]1cncc2cc(SCC3CNCc4ccccc43)[nH]c12 + hydrogen atom ([H])	113.4
C-H	[c]1c(SCC2CNCc3ccccc32)[nH]c2ccncc12 + hydrogen atom ([H])	120.1